Computed bond lengths and angles of N[C@H](Cc1nn[nH]n1)[C@H](/C=N\O)[C@H](S)OC(=O)c1cnoc1 (isolated molecules, atoms numbered as in the SMILES, hydrogens last)

bond: length (Å)
- N1-C2: 1.455
- C2-C3: 1.536
- C3-C4: 1.488
- C4:N5: 1.356
- N5:N6: 1.309
- N6:N7: 1.315
- N7:N8: 1.324
- C2-C9: 1.537
- C9-C10: 1.501
- C10=N11: 1.275
- N11-O12: 1.404
- C9-C13: 1.527
- C13-S14: 1.800
- C13-O15: 1.440
- O15-C16: 1.350
- C16=O17: 1.205
- C16-C18: 1.461
- C18:C19: 1.422
- C19:N20: 1.303
- N20:O21: 1.403
- O21:C22: 1.330
- N8:C4: 1.327
- C22:C18: 1.359

angle: value (degrees)
- N1-C2-C3: 114.5
- N1-C2-C9: 107.2
- C3-C2-C9: 111.7
- C2-C3-C4: 111.7
- C3-C4-N5: 123.6
- C3-C4-N8: 124.4
- N5-C4-N8: 112.0
- C4-N5-N6: 106.5
- N5-N6-N7: 105.5
- N6-N7-N8: 115.0
- N7-N8-C4: 101.0
- C2-C9-C10: 108.6
- C2-C9-C13: 112.2
- C10-C9-C13: 111.0